Calculated positions (Å), a relaxed molecule. Atoms in the order of the SMILES, hydrogens last

C1: at (-2.205, -0.836, 0.666)
C2: at (-2.181, 0.004, -0.373)
C3: at (-3.318, 0.930, -0.684)
C4: at (-1.017, 0.087, -1.307)
C5: at (-0.285, -1.162, -1.735)
C6: at (0.341, -0.402, -0.889)
C7: at (1.448, -0.134, -0.001)
C8: at (2.568, -0.967, 0.039)
C9: at (3.600, -0.653, 0.909)
N10: at (3.592, 0.406, 1.726)
C11: at (2.515, 1.195, 1.680)
C12: at (1.429, 0.973, 0.843)
H13: at (-1.371, -1.492, 0.879)
H14: at (-3.060, -0.883, 1.325)
H15: at (-3.695, 0.750, -1.693)
H16: at (-4.138, 0.807, 0.021)
H17: at (-2.986, 1.969, -0.652)
H18: at (-1.072, 0.911, -2.014)
H19: at (-0.370, -2.072, -2.299)
H20: at (2.630, -1.837, -0.598)
H21: at (4.480, -1.281, 0.959)
H22: at (2.523, 2.047, 2.347)
H23: at (0.579, 1.640, 0.849)

Bonds of each atom but hydrogen, with their lengths:
C1: C2 1.336, H13 1.082, H14 1.081
C2: C1 1.336, C3 1.499, C4 1.495
C3: C2 1.499, H15 1.092, H16 1.088, H17 1.091
C4: C2 1.495, C5 1.510, C6 1.503, H18 1.087
C5: C4 1.510, C6 1.298, H19 1.074
C6: C4 1.503, C5 1.298, C7 1.444
C7: C6 1.444, C8 1.396, C12 1.392
C8: C7 1.396, C9 1.386, H20 1.080
C9: C8 1.386, N10 1.338, H21 1.082
N10: C9 1.338, C11 1.336
C11: N10 1.336, C12 1.389, H22 1.082
C12: C7 1.392, C11 1.389, H23 1.080

Double bonds: C1=C2, C5=C6
Aromatic bonds: C7:C8, C7:C12, C8:C9, C9:N10, N10:C11, C11:C12

SMILES: C=C(C)[C@@H]1C=C1c1ccncc1